## Computed vibrations (isolated molecules, harmonic)

### N[C@H]1CC[C@@H](/C=N/c2ncco2)CC1, C10H15N3O

Frequencies (harmonic, cm-1): 9, 41, 53, 94, 135, 196, 208, 256, 288, 291, 363, 378, 404, 420, 490, 497, 564, 625, 674, 743, 764, 773, 792, 809, 864, 874, 900, 902, 931, 955, 977, 979, 1008, 1015, 1072, 1073, 1101, 1116, 1120, 1126, 1150, 1176, 1193, 1208, 1256, 1257, 1276, 1299, 1314, 1334, 1371, 1375, 1383, 1388, 1397, 1414, 1422, 1429, 1482, 1488, 1492, 1501, 1542, 1582, 1656, 1693, 2974, 3024, 3030, 3040, 3040, 3046, 3061, 3067, 3070, 3089, 3093, 3273, 3308, 3496, 3582
Zero-point energy: 652.8 kJ/mol
Entropy at 298.15 K (vibrations below 60 cm^-1 counted as 60): 470.1 J/(mol K)
Rotational constants (GHz): 2.339, 0.253, 0.252

### N[C@H]1CC[C@@H](/C=N\c2ncco2)CC1, C10H15N3O

Frequencies (harmonic, cm-1): 30, 47, 68, 109, 162, 212, 218, 261, 280, 315, 360, 381, 412, 473, 486, 537, 622, 625, 667, 723, 754, 776, 792, 808, 863, 871, 892, 907, 931, 952, 961, 967, 981, 1015, 1071, 1072, 1100, 1115, 1117, 1121, 1143, 1170, 1180, 1210, 1252, 1257, 1263, 1307, 1319, 1328, 1370, 1381, 1383, 1385, 1396, 1415, 1422, 1435, 1480, 1486, 1491, 1500, 1550, 1579, 1655, 1699, 2973, 3023, 3028, 3036, 3042, 3060, 3066, 3070, 3086, 3095, 3105, 3273, 3308, 3493, 3579
Zero-point energy: 654.1 kJ/mol
Entropy at 298.15 K (vibrations below 60 cm^-1 counted as 60): 462.6 J/(mol K)
Rotational constants (GHz): 1.794, 0.339, 0.317

### N[C@H]1CC[C@H](/C=N\c2ncco2)CC1, C10H15N3O

Frequencies (harmonic, cm-1): 32, 44, 66, 114, 160, 227, 234, 251, 266, 301, 339, 381, 423, 461, 474, 540, 583, 623, 629, 723, 754, 776, 801, 808, 862, 872, 902, 920, 932, 945, 961, 972, 988, 1042, 1066, 1088, 1093, 1116, 1132, 1133, 1144, 1172, 1185, 1220, 1256, 1264, 1281, 1290, 1319, 1326, 1349, 1351, 1371, 1383, 1399, 1417, 1429, 1436, 1486, 1490, 1496, 1506, 1550, 1580, 1656, 1700, 2937, 3011, 3013, 3025, 3028, 3067, 3072, 3074, 3080, 3091, 3100, 3274, 3308, 3491, 3578
Zero-point energy: 653.4 kJ/mol
Entropy at 298.15 K (vibrations below 60 cm^-1 counted as 60): 464.0 J/(mol K)
Rotational constants (GHz): 1.660, 0.330, 0.305

### C=CC/C=C/O[C@@H](O)C=C, C8H12O2

Frequencies (harmonic, cm-1): 42, 51, 90, 116, 138, 175, 224, 263, 331, 344, 350, 413, 490, 548, 570, 598, 689, 707, 820, 913, 928, 936, 947, 965, 967, 989, 1020, 1023, 1056, 1083, 1136, 1148, 1185, 1244, 1283, 1314, 1319, 1327, 1364, 1387, 1398, 1434, 1452, 1460, 1478, 1690, 1696, 1717, 3014, 3048, 3054, 3143, 3154, 3161, 3180, 3194, 3197, 3239, 3259, 3812
Zero-point energy: 486.1 kJ/mol
Entropy at 298.15 K (vibrations below 60 cm^-1 counted as 60): 437.1 J/(mol K)
Rotational constants (GHz): 3.440, 0.578, 0.524

### O=CCC(=O)Cc1ccncc1, C9H9NO2

Frequencies (harmonic, cm-1): 29, 52, 62, 79, 114, 173, 249, 329, 354, 385, 442, 485, 530, 611, 678, 693, 741, 761, 778, 836, 866, 893, 935, 970, 985, 1007, 1008, 1032, 1093, 1105, 1164, 1190, 1234, 1244, 1259, 1276, 1320, 1337, 1372, 1421, 1441, 1446, 1466, 1532, 1610, 1647, 1769, 1781, 2949, 3036, 3066, 3101, 3128, 3171, 3173, 3188, 3195
Zero-point energy: 429.4 kJ/mol
Entropy at 298.15 K (vibrations below 60 cm^-1 counted as 60): 440.9 J/(mol K)
Rotational constants (GHz): 1.611, 0.670, 0.548

### C#CC(O)(O)Cc1ccc(C)cc1, C11H12O2

Frequencies (harmonic, cm-1): 21, 42, 61, 71, 133, 176, 193, 261, 321, 331, 355, 369, 402, 412, 419, 489, 518, 550, 575, 608, 651, 666, 668, 723, 766, 792, 839, 858, 862, 921, 967, 988, 1008, 1023, 1042, 1065, 1072, 1131, 1134, 1205, 1230, 1246, 1248, 1323, 1332, 1349, 1356, 1418, 1434, 1445, 1481, 1497, 1502, 1556, 1622, 1666, 2180, 3040, 3072, 3106, 3128, 3128, 3167, 3172, 3184, 3198, 3463, 3762, 3815
Zero-point energy: 531.2 kJ/mol
Entropy at 298.15 K (vibrations below 60 cm^-1 counted as 60): 473.0 J/(mol K)
Rotational constants (GHz): 2.396, 0.395, 0.376